Computed forces (meV/Å, ±9) and positions (Å), distorted molecules. Atoms in the order of the SMILES, hydrogens last

**N#CCCSC(=O)CB(O)O**

Energy above the relaxed shape: 8052 meV

atom Fx Fy Fz x y z
N1 11460 -1983 1513 -4.965 -0.319 -0.250
C2 -16198 1757 -2008 -3.641 -0.543 -0.058
C3 2874 -1252 5351 -2.342 -0.638 0.298
C4 2433 -201 -3597 -1.977 0.551 1.275
S5 -1011 -2308 5851 -0.198 0.395 1.513
C6 13394 -5457 10657 0.382 1.028 0.187
O7 -10233 7494 -18152 0.018 1.354 -0.743
C8 -3289 6914 6456 2.153 0.813 -0.059
B9 7267 -2652 -4104 2.447 -0.373 -0.707
O10 -3922 -4220 -563 4.057 -0.287 -1.158
O11 -1437 -4197 -2490 1.654 -1.316 -1.109
H12 2487 -187 -2495 -1.853 -0.455 -0.569
H13 -1031 2215 -2330 -1.998 -1.629 0.959
H14 -1476 593 2099 -2.361 0.332 2.200
H15 -1620 -636 780 -1.917 1.544 0.765
H16 511 -220 -1410 2.489 0.895 1.024
H17 -324 -1584 745 2.431 1.788 -0.592
H18 167 3152 1339 4.152 -1.239 -1.607
H19 -50 2774 2355 1.841 -2.091 -1.780

**C#C[C@H]1CC[C@@H]1C**

Energy above the relaxed shape: 372 meV

atom Fx Fy Fz x y z
C1 3959 2028 2911 -1.850 -1.619 -2.013
C2 -3599 -1967 -3096 -0.904 -1.137 -1.320
C3 -672 231 1064 0.195 -0.530 -0.600
C4 364 -1002 413 0.936 0.703 -1.186
C5 -551 -1641 -920 0.998 1.280 0.257
C6 1437 -1028 226 -0.219 0.389 0.631
C7 -1990 1342 -1354 -0.265 -0.252 2.035
H8 -241 -114 -114 -2.629 -2.035 -2.590
H9 -27 313 -234 0.879 -1.310 -0.231
H10 -49 396 32 1.861 0.427 -1.697
H11 -55 276 -56 0.271 1.237 -1.849
H12 -294 2002 257 0.921 2.308 0.349
H13 515 -313 270 1.882 0.956 0.769
H14 -663 421 -122 -1.139 0.869 0.384
H15 86 -346 111 -0.421 0.560 2.754
H16 1357 -800 443 0.627 -0.761 2.225
H17 422 204 170 -1.126 -0.941 2.075

**COCC(=O)/N=C\c1cccs1**

Energy above the relaxed shape: 171 meV

atom Fx Fy Fz x y z
C1 -4 -4 19 2.538 2.613 -0.423
O2 -10 3 1 1.258 2.226 0.047
C3 32 -11 -14 0.558 1.451 -0.874
C4 -31 -10 -32 1.035 0.005 -0.940
O5 20 2 26 2.016 -0.412 -0.375
N6 23 24 0 0.266 -0.772 -1.810
C7 -23 -6 -2 -0.739 -1.455 -1.425
C8 11 5 23 -1.283 -1.584 -0.079
C9 42 17 65 -0.822 -1.133 1.140
C10 438 648 2542 -1.692 -1.466 2.203
C11 -33 -6 96 -2.793 -2.166 1.784
S12 2 17 23 -2.778 -2.424 0.102
H13 2 -5 -3 2.972 3.249 0.342
H14 2 3 0 3.178 1.746 -0.584
H15 1 9 -15 2.446 3.181 -1.353
H16 -2 4 0 0.605 1.868 -1.887
H17 -16 -1 7 -0.491 1.439 -0.572
H18 2 -4 4 -1.272 -2.008 -2.196
H19 6 3 -8 0.112 -0.612 1.276
H20 -474 -691 -2727 -1.493 -1.179 3.338
H21 11 3 -10 -3.607 -2.541 2.382

**C=C[C@H](C)N/C=C/CO**

Energy above the relaxed shape: 6406 meV

atom Fx Fy Fz x y z
C1 -7 -5113 -4383 -2.023 0.004 1.531
C2 9823 781 3962 -0.796 -0.245 1.509
C3 -1253 -5683 -2889 0.117 -1.051 0.721
C4 1450 6466 2642 0.555 -2.516 1.477
N5 -1315 -3742 4504 1.343 -0.454 0.043
C6 -1946 2446 -2069 1.215 0.467 -0.871
C7 3255 -4788 6154 0.018 0.798 -1.543
C8 -3776 2558 -10502 0.197 1.853 -2.317
O9 1551 1345 4681 -0.689 2.947 -2.199
H10 -3390 7785 6204 -2.205 0.736 2.033
H11 -2027 -977 -1939 -2.569 -0.266 0.719
H12 -3123 -859 -2313 0.114 0.260 2.466
H13 2321 1578 304 -0.699 -1.607 -0.008
H14 -1408 -567 379 -0.264 -2.888 2.012
H15 1035 -826 -948 0.979 -3.198 0.816
H16 -1002 -1871 -2318 1.245 -2.036 2.387
H17 -789 177 -988 2.150 -0.477 0.691
H18 -705 -186 -201 2.152 1.016 -1.065
H19 17 294 -337 -0.905 0.307 -1.267
H20 1522 683 685 1.134 2.059 -2.754
H21 1095 646 2400 -0.295 1.477 -3.527
H22 -1326 -147 -3029 -0.445 3.206 -1.199

**ClC/C=C/C=C\C=C\c1ccncc1**

Energy above the relaxed shape: 391 meV

atom Fx Fy Fz x y z
Cl1 210 259 -84 -0.644 -0.961 6.022
C2 -1540 -1320 -1036 0.352 0.137 4.968
C3 -1085 750 -1244 1.098 -0.660 3.984
C4 2031 -1603 759 0.825 -0.567 2.663
C5 665 -470 495 1.570 -1.348 1.690
C6 235 -484 -912 1.445 -1.319 0.349
C7 738 -857 -865 0.523 -0.495 -0.394
C8 1485 -1514 -98 0.413 -0.500 -1.738
C9 -1335 1115 414 -0.471 0.272 -2.558
C10 1570 -1233 -1899 -1.503 1.113 -1.991
C11 -495 505 -240 -2.282 1.820 -2.856
N12 -419 304 -23 -2.165 1.813 -4.199
C13 1286 -1056 -422 -1.240 1.046 -4.714
C14 -697 722 -356 -0.363 0.241 -3.937
H15 1388 1201 1714 0.979 0.665 5.582
H16 -214 145 -84 -0.341 0.808 4.487
H17 786 -742 327 1.843 -1.312 4.341
H18 -1519 1284 -471 0.110 0.085 2.304
H19 -515 390 -147 2.338 -2.028 2.098
H20 -339 491 488 2.072 -2.000 -0.259
H21 -1094 1175 943 -0.094 0.128 0.160
H22 -589 697 533 1.087 -1.200 -2.299
H23 -278 149 1270 -1.635 1.151 -0.954
H24 -127 80 218 -3.067 2.464 -2.498
H25 -275 164 729 -1.116 1.018 -5.814
H26 125 -152 -10 0.386 -0.353 -4.431

**Cc1ccc(C2=C[C@H]2[S@](C)=O)cc1**

Energy above the relaxed shape: 5478 meV

atom Fx Fy Fz x y z
C1 870 -729 9752 -3.810 -2.287 0.801
C2 -221 2120 -4710 -2.450 -1.669 0.820
C3 990 -652 2100 -2.207 -0.836 -0.334
C4 -1100 1955 667 -0.933 -0.209 -0.430
C5 -1692 -1536 -2847 -0.033 -0.219 0.722
C6 -1204 -4078 4141 1.159 0.518 0.510
C7 4539 -1790 4404 2.376 0.774 0.933
C8 -363 8634 -5874 1.869 1.408 -0.202
S9 -233 -3624 15 2.356 1.163 -1.969
C10 -3830 1773 -7302 3.520 2.445 -2.093
O11 909 1176 1132 1.178 1.229 -2.918
C12 9190 7556 -2104 -0.306 -1.190 1.782
C13 -9167 -6725 3479 -1.396 -1.755 1.709
H14 -424 2863 -2175 -3.727 -3.339 1.570
H15 -1526 -1068 -4249 -4.226 -2.605 -0.030
H16 1533 -1504 -1601 -4.568 -1.598 1.438
H17 529 -188 -273 -3.049 -0.611 -0.988
H18 676 -1445 1488 -0.866 0.567 -1.285
H19 -3872 752 -2947 3.436 0.585 1.762
H20 1151 -2408 607 1.432 2.594 -0.277
H21 4620 -671 4665 4.248 2.378 -1.479
H22 -933 285 1786 3.998 2.291 -3.153
H23 29 -34 307 3.061 3.436 -2.132
H24 -495 -542 134 0.452 -1.191 2.561
H25 23 -118 -591 -1.642 -2.358 2.609

**CC(C)/C=C\[C@H](C=O)c1ccc([N+](=O)[O-])cc1**

Energy above the relaxed shape: 2503 meV

atom Fx Fy Fz x y z
C1 6401 3 1800 1.089 2.137 2.805
C2 -4574 -5109 -2526 0.619 1.459 1.695
C3 3365 -1979 -1267 -0.946 0.993 2.023
C4 75 1776 -3144 0.581 2.220 0.477
C5 -266 -702 3384 0.932 1.892 -0.807
C6 -969 672 -2636 1.408 0.495 -1.079
C7 -898 5013 -1789 1.973 0.428 -2.518
O8 147 -4184 3087 1.943 1.429 -3.331
C9 -69 144 -1833 0.316 -0.545 -0.974
C10 2939 1662 1571 -0.885 -0.389 -1.718
C11 -5360 3719 -4608 -1.790 -1.366 -1.565
C12 -2190 -4933 2231 -1.531 -2.447 -0.921
N13 931 -1121 -189 -2.639 -3.490 -0.798
O14 446 849 188 -2.412 -4.518 -0.155
O15 -506 864 -314 -3.653 -3.351 -1.441
C16 -617 -3762 1614 -0.370 -2.692 -0.296
C17 3882 2778 1086 0.566 -1.777 -0.372
H18 -1899 3385 412 0.622 2.981 3.065
H19 -1437 218 372 2.202 2.375 2.607
H20 -266 -1281 1031 1.168 1.605 3.709
H21 294 711 707 1.069 0.469 1.445
H22 67 -78 157 -0.955 0.324 2.874
H23 3 -320 -249 -1.378 0.503 1.163
H24 -1882 2973 841 -1.499 1.813 2.203
H25 30 158 225 0.186 3.228 0.563
H26 -18 210 -677 0.845 2.621 -1.572
H27 1330 -163 1243 2.197 0.154 -0.483
H28 576 -1131 -694 2.416 -0.496 -2.776
H29 -237 -205 -93 -1.048 0.552 -2.228
H30 1809 -678 1091 -2.814 -1.201 -2.086
H31 -110 319 -414 -0.233 -3.612 0.282
H32 -998 195 -606 1.542 -1.931 0.160

**CP(C)[C@H]1CCC=C1C=O**

Energy above the relaxed shape: 248 meV

atom Fx Fy Fz x y z
C1 -1611 -830 -798 -0.276 -2.381 -0.411
P2 436 639 390 -1.089 -0.913 0.248
C3 -77 -361 -969 -2.385 -0.695 -1.004
C4 -20 772 833 0.074 0.410 -0.355
C5 -42 -681 -621 -0.434 1.809 0.162
C6 -13 461 56 0.264 1.999 1.503
C7 1289 1971 2460 1.486 1.159 1.345
C8 -1029 -2456 -3326 1.432 0.343 0.348
C9 697 1006 1518 2.525 -0.538 -0.129
O10 -168 -311 -474 2.512 -1.210 -1.123
H11 1194 -160 699 0.536 -2.703 0.172
H12 274 256 -183 -1.028 -3.190 -0.314
H13 96 53 70 0.004 -2.297 -1.460
H14 -292 59 660 -1.971 -0.741 -2.039
H15 3 210 29 -2.912 0.242 -0.869
H16 61 6 -39 -3.126 -1.490 -0.892
H17 73 -126 -197 0.150 0.385 -1.437
H18 -98 3 31 -1.517 1.860 0.236
H19 89 172 64 -0.119 2.556 -0.562
H20 100 -414 -104 0.454 3.056 1.749
H21 -263 -98 308 -0.333 1.593 2.308
H22 -184 20 74 2.370 1.250 1.973
H23 -519 -191 -480 3.445 -0.472 0.532